Geometry and vibrations of C#CN1C[C@H]1Cl, C4H4ClN (computed, gas phase, Å, at the energy minimum)

10
C#CN1C[C@H]1Cl
C 0.0023 2.1771 1.0649
H 0.6992 -1.1230 0.9585
C 0.1220 1.2726 0.2784
H -0.0924 2.9868 1.7430
Cl 1.7472 -1.9783 -0.9920
H -0.9861 -1.1311 -1.6608
C 0.5770 -1.0347 -0.1101
N 0.2744 0.2831 -0.6401
H -1.5833 -0.6777 0.0260
C -0.7604 -0.7748 -0.6680

Frequencies (harmonic, cm-1): 134, 170, 325, 349, 497, 535, 575, 631, 720, 790, 866, 1005, 1050, 1106, 1131, 1194, 1272, 1357, 1497, 2195, 3141, 3200, 3250, 3474
Zero-point energy: 1.889 eV
Entropy at 298.15 K (vibrations below 60 cm^-1 counted as 60): 325.9 J/(mol K)
Rotational constants (GHz): 8.997, 1.583, 1.427